# Calculated bond dissociation enthalpies (gas phase, 298.15 K, ±2 kJ/mol)

## COc1ccc(CN(C)C(=O)COC(C)=O)cc1

bond	radicals formed	bond dissociation enthalpy (kJ/mol)
C-O	[CH3] (methyl radical) + CC(=O)OCC(=O)N(C)Cc1ccc([O])cc1	269
C-O	C[O] (methoxy radical) + CC(=O)OCC(=O)N(C)Cc1cc[c]cc1	426
C-C	COc1cc[c]cc1 + [CH2]N(C)C(=O)COC(C)=O	407
C-N	[CH2]c1ccc(OC)cc1 + C[N]C(=O)COC(C)=O	327
C-N	COc1ccc(C[N]C(=O)COC(C)=O)cc1 + [CH3] (methyl radical)	371
C-N	C[N]Cc1ccc(OC)cc1 + CC(=O)OC[C]=O	390
C-C	COc1ccc(CN(C)[C]=O)cc1 + [CH2]OC(C)=O	351
C-O	[CH2]C(=O)N(C)Cc1ccc(OC)cc1 + CC([O])=O	354
C-O	COc1ccc(CN(C)C(=O)C[O])cc1 + C[C]=O (acetyl radical)	421
C-C	COc1ccc(CN(C)C(=O)CO[C]=O)cc1 + [CH3] (methyl radical)	403
C-H	[CH2]Oc1ccc(CN(C)C(=O)COC(C)=O)cc1 + [H] (hydrogen atom)	408
C-H	COc1[c]cc(CN(C)C(=O)COC(C)=O)cc1 + [H] (hydrogen atom)	471
C-H	COc1c[c]c(CN(C)C(=O)COC(C)=O)cc1 + [H] (hydrogen atom)	470
C-H	COc1ccc([CH]N(C)C(=O)COC(C)=O)cc1 + [H] (hydrogen atom)	358
C-H	[CH2]N(Cc1ccc(OC)cc1)C(=O)COC(C)=O + [H] (hydrogen atom)	390
C-H	COc1ccc(CN(C)C(=O)[CH]OC(C)=O)cc1 + [H] (hydrogen atom)	396
C-H	[CH2]C(=O)OCC(=O)N(C)Cc1ccc(OC)cc1 + [H] (hydrogen atom)	414

## CSCC(=O)N(C)C

bond	radicals formed	bond dissociation enthalpy (kJ/mol)
C-S	[CH3] (methyl radical) + CN(C)C(=O)C[S]	314
C-S	C[S] + [CH2]C(=O)N(C)C	294
C-C	[CH2]SC + CN(C)[C]=O	324
C-N	CSC[C]=O + C[N]C	380
C-N	C[N]C(=O)CSC + [CH3] (methyl radical)	369
C-H	[CH2]SCC(=O)N(C)C + [H] (hydrogen atom)	395
C-H	CS[CH]C(=O)N(C)C + [H] (hydrogen atom)	368
C-H	[CH2]N(C)C(=O)CSC + [H] (hydrogen atom)	389

## CSCC(=O)N(C)CBr

bond	radicals formed	bond dissociation enthalpy (kJ/mol)
C-S	[CH3] (methyl radical) + CN(CBr)C(=O)C[S]	316
C-S	C[S] + [CH2]C(=O)N(C)CBr	293
C-C	[CH2]SC + CN([C]=O)CBr	334
C-N	CSC[C]=O + C[N]CBr	390
C-N	CSCC(=O)[N]CBr + [CH3] (methyl radical)	386
C-N	C[N]C(=O)CSC + [CH2]Br	383
C-Br	[CH2]N(C)C(=O)CSC + [Br] (bromine atom)	275
C-H	[CH2]SCC(=O)N(C)CBr + [H] (hydrogen atom)	396
C-H	CS[CH]C(=O)N(C)CBr + [H] (hydrogen atom)	365
C-H	[CH2]N(CBr)C(=O)CSC + [H] (hydrogen atom)	399
C-H	CSCC(=O)N(C)[CH]Br + [H] (hydrogen atom)	406

## CSCC(=O)N(C)CC#N

bond	radicals formed	bond dissociation enthalpy (kJ/mol)
C-S	[CH3] (methyl radical) + CN(CC#N)C(=O)C[S]	318
C-S	C[S] + [CH2]C(=O)N(C)CC#N	294
C-C	[CH2]SC + CN([C]=O)CC#N	332
C-N	CSC[C]=O + C[N]CC#N	384
C-N	CSCC(=O)[N]CC#N + [CH3] (methyl radical)	376
C-N	C[N]C(=O)CSC + [CH2]C#N	334
C-C	[CH2]N(C)C(=O)CSC + [C]#N	462
C-H	[CH2]SCC(=O)N(C)CC#N + [H] (hydrogen atom)	400
C-H	CS[CH]C(=O)N(C)CC#N + [H] (hydrogen atom)	366
C-H	[CH2]N(CC#N)C(=O)CSC + [H] (hydrogen atom)	395
C-H	CSCC(=O)N(C)[CH]C#N + [H] (hydrogen atom)	353

## CSCC(=O)N(C)CC(C)C

bond	radicals formed	bond dissociation enthalpy (kJ/mol)
C-S	[CH3] (methyl radical) + CC(C)CN(C)C(=O)C[S]	316
C-S	C[S] + [CH2]C(=O)N(C)CC(C)C	296
C-C	[CH2]SC + CC(C)CN(C)[C]=O	328
C-N	CSC[C]=O + C[N]CC(C)C	383
C-N	CSCC(=O)[N]CC(C)C + [CH3] (methyl radical)	374
C-N	C[N]C(=O)CSC + [CH2]C(C)C	380
C-C	[CH2]N(C)C(=O)CSC + C[CH]C (isopropyl radical)	343
C-C	C[CH]CN(C)C(=O)CSC + [CH3] (methyl radical)	371
C-H	[CH2]SCC(=O)N(C)CC(C)C + [H] (hydrogen atom)	395
C-H	CS[CH]C(=O)N(C)CC(C)C + [H] (hydrogen atom)	371
C-H	[CH2]N(CC(C)C)C(=O)CSC + [H] (hydrogen atom)	386
C-H	CSCC(=O)N(C)[CH]C(C)C + [H] (hydrogen atom)	400
C-H	CSCC(=O)N(C)C[C](C)C + [H] (hydrogen atom)	405
C-H	[CH2]C(C)CN(C)C(=O)CSC + [H] (hydrogen atom)	427

## CSCC(=O)N(C)CC(N)=O

bond	radicals formed	bond dissociation enthalpy (kJ/mol)
C-S	[CH3] (methyl radical) + CN(CC(N)=O)C(=O)C[S]	315
C-S	C[S] + [CH2]C(=O)N(C)CC(N)=O	291
C-C	[CH2]SC + CN([C]=O)CC(N)=O	334
C-N	CSC[C]=O + C[N]CC(N)=O	379
C-N	CSCC(=O)[N]CC(N)=O + [CH3] (methyl radical)	378
C-N	C[N]C(=O)CSC + [CH2]C(N)=O	368
C-C	[CH2]N(C)C(=O)CSC + N[C]=O	343
C-N	CSCC(=O)N(C)C[C]=O + [NH2] (amino radical)	421
C-H	[CH2]SCC(=O)N(C)CC(N)=O + [H] (hydrogen atom)	403
C-H	CS[CH]C(=O)N(C)CC(N)=O + [H] (hydrogen atom)	363
C-H	[CH2]N(CC(N)=O)C(=O)CSC + [H] (hydrogen atom)	393
C-H	CSCC(=O)N(C)[CH]C(N)=O + [H] (hydrogen atom)	391
N-H	CSCC(=O)N(C)CC([NH])=O + [H] (hydrogen atom)	471

## CSCC(=O)N(C)CCN

bond	radicals formed	bond dissociation enthalpy (kJ/mol)
C-S	[CH3] (methyl radical) + CN(CCN)C(=O)C[S]	316
C-S	C[S] + [CH2]C(=O)N(C)CCN	297
C-C	[CH2]SC + CN([C]=O)CCN	329
C-N	CSC[C]=O + C[N]CCN	382
C-N	CSCC(=O)[N]CCN + [CH3] (methyl radical)	369
C-N	C[N]C(=O)CSC + [CH2]CN	382
C-C	[CH2]N(C)C(=O)CSC + [CH2]N	321
C-N	[CH2]CN(C)C(=O)CSC + [NH2] (amino radical)	365
C-H	[CH2]SCC(=O)N(C)CCN + [H] (hydrogen atom)	395
C-H	CS[CH]C(=O)N(C)CCN + [H] (hydrogen atom)	374
C-H	[CH2]N(CCN)C(=O)CSC + [H] (hydrogen atom)	387
C-H	CSCC(=O)N(C)[CH]CN + [H] (hydrogen atom)	394
C-H	CSCC(=O)N(C)C[CH]N + [H] (hydrogen atom)	381
N-H	CSCC(=O)N(C)CC[NH] + [H] (hydrogen atom)	420

## CSCC(=O)N(C)CCc1ccccc1

bond	radicals formed	bond dissociation enthalpy (kJ/mol)
C-S	[CH3] (methyl radical) + CN(CCc1ccccc1)C(=O)C[S]	313
C-S	C[S] + [CH2]C(=O)N(C)CCc1ccccc1	293
C-C	[CH2]SC + CN([C]=O)CCc1ccccc1	327
C-N	CSC[C]=O + C[N]CCc1ccccc1	386
C-N	CSCC(=O)[N]CCc1ccccc1 + [CH3] (methyl radical)	375
C-N	C[N]C(=O)CSC + [CH2]Cc1ccccc1	383
C-C	[CH2]N(C)C(=O)CSC + [CH2]c1ccccc1 (benzyl radical)	301
C-C	[CH2]CN(C)C(=O)CSC + [c]1ccccc1 (phenyl radical)	437
C-H	[CH2]SCC(=O)N(C)CCc1ccccc1 + [H] (hydrogen atom)	394
C-H	CS[CH]C(=O)N(C)CCc1ccccc1 + [H] (hydrogen atom)	367
C-H	[CH2]N(CCc1ccccc1)C(=O)CSC + [H] (hydrogen atom)	389
C-H	CSCC(=O)N(C)[CH]Cc1ccccc1 + [H] (hydrogen atom)	397
C-H	CSCC(=O)N(C)C[CH]c1ccccc1 + [H] (hydrogen atom)	378
C-H	CSCC(=O)N(C)CCc1[c]cccc1 + [H] (hydrogen atom)	467
C-H	CSCC(=O)N(C)CCc1c[c]ccc1 + [H] (hydrogen atom)	470
C-H	CSCC(=O)N(C)CCc1cc[c]cc1 + [H] (hydrogen atom)	472